## Computed conformers (gas phase, atoms numbered as in the SMILES, hydrogens last, ±0.004 eV)

### COC(=O)N1CC[C@@H](SC)CC1=O

{"conformer": "1", "shape": "C1-O2-C3-O4 5°; O2-C3-N5-C6 -166°; C7-C8-S9-C10 -174°", "delta_e_ev": 0.000}
{"conformer": "2", "shape": "C1-O2-C3-O4 5°; O2-C3-N5-C6 -166°; C7-C8-S9-C10 -72°", "delta_e_ev": 0.004}
{"conformer": "3", "shape": "C1-O2-C3-O4 -5°; O2-C3-N5-C6 166°; C7-C8-S9-C10 -60°", "delta_e_ev": 0.017}
{"conformer": "4", "shape": "C1-O2-C3-O4 5°; O2-C3-N5-C6 -166°; C7-C8-S9-C10 62°", "delta_e_ev": 0.028}
{"conformer": "5", "shape": "C1-O2-C3-O4 -1°; O2-C3-N5-C6 174°; C7-C8-S9-C10 -168°", "delta_e_ev": 0.042}

### CO[C@@H]1CCN(Br)C(=O)C1

{"conformer": "1", "shape": "C1-O2-C3-C4 -167°", "delta_e_ev": 0.000}
{"conformer": "2", "shape": "C1-O2-C3-C4 -169°", "delta_e_ev": 0.037}
{"conformer": "3", "shape": "C1-O2-C3-C4 65°", "delta_e_ev": 0.141}
{"conformer": "4", "shape": "C1-O2-C3-C4 -173°", "delta_e_ev": 0.165}
{"conformer": "5", "shape": "C1-O2-C3-C4 -72°", "delta_e_ev": 0.170}

### CO[C@@H]1CCN(C(C)(C)C)C(=O)C1

{"conformer": "1", "shape": "C1-O2-C3-C4 -171°; C5-N6-C7-C8 24°", "delta_e_ev": 0.000}
{"conformer": "2", "shape": "C1-O2-C3-C4 -172°; C5-N6-C7-C8 99°", "delta_e_ev": 0.025}
{"conformer": "3", "shape": "C1-O2-C3-C4 -173°; C5-N6-C7-C8 -113°", "delta_e_ev": 0.084}
{"conformer": "4", "shape": "C1-O2-C3-C4 -169°; C5-N6-C7-C8 12°", "delta_e_ev": 0.088}
{"conformer": "5", "shape": "C1-O2-C3-C4 -76°; C5-N6-C7-C8 -113°", "delta_e_ev": 0.092}

### CO[C@@H]1CCN(C)C(=O)C1

{"conformer": "1", "shape": "C1-O2-C3-C4 -169°", "delta_e_ev": 0.000}
{"conformer": "2", "shape": "C1-O2-C3-C4 -171°", "delta_e_ev": 0.021}
{"conformer": "3", "shape": "C1-O2-C3-C4 62°", "delta_e_ev": 0.125}
{"conformer": "4", "shape": "C1-O2-C3-C4 -80°", "delta_e_ev": 0.141}
{"conformer": "5", "shape": "C1-O2-C3-C4 -72°", "delta_e_ev": 0.183}

### CO[C@@H]1CCN(C2CC2)C(=O)C1

{"conformer": "1", "shape": "C1-O2-C3-C4 -170°; C5-N6-C7-C8 -135°", "delta_e_ev": 0.000}
{"conformer": "2", "shape": "C1-O2-C3-C4 -70°; C5-N6-C7-C8 -54°", "delta_e_ev": 0.032}
{"conformer": "3", "shape": "C1-O2-C3-C4 -174°; C5-N6-C7-C8 57°", "delta_e_ev": 0.038}
{"conformer": "4", "shape": "C1-O2-C3-C4 -164°; C5-N6-C7-C8 65°", "delta_e_ev": 0.102}
{"conformer": "5", "shape": "C1-O2-C3-C4 -173°; C5-N6-C7-C8 -129°", "delta_e_ev": 0.104}